Calculated reaction thermochemistry (isolated molecules, 298.15 K, machine-learned potential, ±0.6 kcal/mol)

reaction: type; ΔH (kcal/mol); Gibbs energy of reaction (kcal/mol)
- FC1C=COC=C1 + Cl ⇌ FC1C=COC(Cl)C1: addition of hydrogen chloride to the C=C bond; -10.7; 0.3
- FC1C=COC=C1 + O ⇌ OC1CC(F)C=CO1: addition of water to the C=C bond; -12.0; -0.6
- CSCC(=O)CO + C ⇌ CCSC + O=CCO: exchange of groups with methane; 10.3; 8.2
- CSCC(=O)CO + ClCl ⇌ CSC(Cl)C(=O)CO + Cl: chlorination of a saturated carbon; -25.6; -24.9
- Cc1ccc([N+](=O)[O-])o1 + ClCl ⇌ O=[N+]([O-])c1ccc(CCl)o1 + Cl: chlorination of a saturated carbon; -23.9; -23.4
- Cc1ccc([N+](=O)[O-])o1 + O[N+](=O)[O-] ⇌ Cc1cc([N+](=O)[O-])c([N+](=O)[O-])o1 + O: nitration of the aromatic ring with nitric acid; -17.0; -15.8
- CS(=O)(=O)c1cccc2cc(C(F)(F)F)[nH]c12 + ClCl ⇌ CS(=O)(=O)c1cccc2c(Cl)c(C(F)(F)F)[nH]c12 + Cl: chlorination of the aromatic ring; -24.9; -24.5
- CS(=O)(=O)c1cccc2cc(C(F)(F)F)[nH]c12 + ClCl ⇌ O=S(=O)(CCl)c1cccc2cc(C(F)(F)F)[nH]c12 + Cl: chlorination of a saturated carbon; -23.3; -22.5